Tautomers, calculated (isolated molecules, 298.15 K, from a machine-learned potential, ±0.6 kcal/mol):

tautomer A                       tautomer B                          ΔH (A to B) (kcal/mol)  ΔG (A to B) (kcal/mol)  B at equilibrium (%)
CC(=O)c1cc(O)cc([N+](=O)[O-])c1  CC(=O)C1=CC([N+](=O)[O-])=CC(=O)C1  20.1                    19.2                    <1
CC(=O)c1cc(O)cc([N+](=O)[O-])c1  C=C(O)c1cc(O)cc([N+](=O)[O-])c1     11.9                    12.2                    <1
CC(=O)c1cc(O)cc([N+](=O)[O-])c1  C=C(O)C1=CC([N+](=O)[O-])=CC(=O)C1  30.0                    29.8                    <1